## Conformers of C(#C[C@@H]1CNC[C@H]2OCNC[C@H]2C1)[C@@H]1CCc2cncnc2C1 (computed, gas phase, atoms numbered as in the SMILES, hydrogens last, ±0.1 kcal/mol)

conformer: shape, energy above the lowest (kcal/mol)
1: C6 on C7 axial; C13 on C12 equatorial, 0.00
2: C6 on C7 axial; C13 on C12 equatorial, 2.15
3: differs in other angles, 5.56
4: differs in other angles, 6.83
5: C6 on C7 axial; C13 on C12 equatorial, 7.64